Computed conformers (isolated molecules, atoms numbered as in the SMILES, hydrogens last, ±0.1 kcal/mol)

**CO[C@@]12CO[C@H]1[C@@H](C(F)(F)F)CSC2**

{"conformer": "1", "shape": "C1-O2-C3-C4 76°; C6-C7-C8-F9 61°", "energy_above_the_lowest_kcal_per_mol": 0.00}
{"conformer": "2", "shape": "C1-O2-C3-C4 -27°; C6-C7-C8-F9 -170°; O2 on C3 axial; C4 on C3 equatorial; O5 on C6 equatorial; C8 on C7 axial", "energy_above_the_lowest_kcal_per_mol": 4.31}

**CO[C@@]12CO[C@H]1[C@H](C(F)(F)F)CSC2**

{"conformer": "1", "shape": "C1-O2-C3-C4 85°; C6-C7-C8-F9 -174°; O2 on C3 axial; C4 on C3 equatorial; O5 on C6 equatorial; C8 on C7 equatorial", "energy_above_the_lowest_kcal_per_mol": 0.00}
{"conformer": "2", "shape": "C1-O2-C3-C4 76°; C6-C7-C8-F9 -62°", "energy_above_the_lowest_kcal_per_mol": 0.51}
{"conformer": "3", "shape": "C1-O2-C3-C4 -35°; C6-C7-C8-F9 66°; O2 on C3 axial; C4 on C3 equatorial; O5 on C6 equatorial; C8 on C7 equatorial", "energy_above_the_lowest_kcal_per_mol": 2.13}

**CO[C@@]12CO[C@@H]3[C@@H](Cl)[C@@H]([Si](C)(C)C)NC[C@@]3(N)[C@H]1C[C@H]2[N+](=O)[O-]**

{"conformer": "1", "shape": "C1-O2-C3-C4 50°; C7-C9-Si10-C11 -43°; C15-C16-N17-H44 -179°; C19-C20-N21-O22 176°", "energy_above_the_lowest_kcal_per_mol": 0.00}
{"conformer": "2", "shape": "C1-O2-C3-C4 67°; C7-C9-Si10-C11 -161°; C15-C16-N17-H44 64°; C19-C20-N21-O22 -179°", "energy_above_the_lowest_kcal_per_mol": 0.44}
{"conformer": "3", "shape": "C1-O2-C3-C4 48°; C7-C9-Si10-C11 -166°; C15-C16-N17-H44 66°; C19-C20-N21-O22 -7°", "energy_above_the_lowest_kcal_per_mol": 1.78}

**CO[C@@]12CO[C@@H]3[C@@H](Cl)[C@H]([Si](C)(C)C)NC[C@]3(N)[C@@H]1C[C@H]2[N+](=O)[O-]**

{"conformer": "1", "shape": "C1-O2-C3-C4 51°; C7-C9-Si10-C11 80°; C15-C16-N17-H44 71°; C19-C20-N21-O22 10°; O2 on C3 axial; C20 on C3 axial; C7 on C6 axial; C15 on C16 equatorial; N17 on C16 axial; C19 on C18 axial; O5 on C6 equatorial; Cl8 on C7 equatorial; Si10 on C9 equatorial; N17 on C16 equatorial; C18 on C16 axial", "energy_above_the_lowest_kcal_per_mol": 0.00}
{"conformer": "2", "shape": "C1-O2-C3-C4 48°; C7-C9-Si10-C11 -153°; C15-C16-N17-H44 46°; C19-C20-N21-O22 17°", "energy_above_the_lowest_kcal_per_mol": 0.20}
{"conformer": "3", "shape": "C1-O2-C3-C4 51°; C7-C9-Si10-C11 89°; C15-C16-N17-H44 -158°; C19-C20-N21-O22 18°", "energy_above_the_lowest_kcal_per_mol": 1.12}
{"conformer": "4", "shape": "C1-O2-C3-C4 -167°; C7-C9-Si10-C11 71°; C15-C16-N17-H44 175°; C19-C20-N21-O22 16°; O2 on C3 axial; C20 on C3 axial; C7 on C6 axial; C15 on C16 equatorial; N17 on C16 axial; C19 on C18 axial; O5 on C6 equatorial; Cl8 on C7 equatorial; Si10 on C9 equatorial; N17 on C16 equatorial; C18 on C16 axial", "energy_above_the_lowest_kcal_per_mol": 2.33}

**CO[C@@]12CO[C@@H]3[C@H](Cl)[C@H]([Si](C)(C)C)NC[C@]3(N)[C@H]1C[C@H]2[N+](=O)[O-]**

{"conformer": "1", "shape": "C1-O2-C3-C4 57°; C7-C9-Si10-C11 71°; C15-C16-N17-H44 -167°; C19-C20-N21-O22 -175°; hydrogen bond N17-H···O2 2.21 Å", "energy_above_the_lowest_kcal_per_mol": 0.00}
{"conformer": "2", "shape": "C1-O2-C3-C4 57°; C7-C9-Si10-C11 -171°; C15-C16-N17-H44 178°; C19-C20-N21-O22 4°; hydrogen bond N17-H···O2 2.22 Å", "energy_above_the_lowest_kcal_per_mol": 0.58}
{"conformer": "3", "shape": "C1-O2-C3-C4 58°; C7-C9-Si10-C11 31°; C15-C16-N17-H44 -158°; C19-C20-N21-O22 7°; hydrogen bond N17-H···O2 2.11 Å", "energy_above_the_lowest_kcal_per_mol": 1.04}
{"conformer": "4", "shape": "C1-O2-C3-C4 69°; C7-C9-Si10-C11 32°; C15-C16-N17-H44 -159°; C19-C20-N21-O22 2°; hydrogen bond N17-H···O2 2.10 Å", "energy_above_the_lowest_kcal_per_mol": 1.14}

**CO[C@@]12CO[C@H]3[C@@H](Cl)[C@@H]([Si](C)(C)C)NC[C@]3(N)[C@@H]1C[C@H]2[N+](=O)[O-]**

{"conformer": "1", "shape": "C1-O2-C3-C4 51°; C7-C9-Si10-C11 -35°; C15-C16-N17-H44 -163°; C19-C20-N21-O22 -171°; O2 on C3 axial; C20 on C3 axial; C7 on C6 equatorial; C15 on C16 equatorial; N17 on C16 axial; C19 on C18 axial; O5 on C6 equatorial; Cl8 on C7 axial; Si10 on C9 equatorial; N17 on C16 axial; C18 on C16 equatorial", "energy_above_the_lowest_kcal_per_mol": 0.00}
{"conformer": "2", "shape": "C1-O2-C3-C4 -158°; C7-C9-Si10-C11 88°; C15-C16-N17-H44 55°; C19-C20-N21-O22 10°; O2 on C3 axial; C20 on C3 axial; C7 on C6 equatorial; C15 on C16 equatorial; N17 on C16 axial; C19 on C18 axial; O5 on C6 equatorial; Cl8 on C7 axial; Si10 on C9 equatorial; N17 on C16 axial; C18 on C16 equatorial", "energy_above_the_lowest_kcal_per_mol": 0.57}
{"conformer": "3", "shape": "C1-O2-C3-C4 -157°; C7-C9-Si10-C11 84°; C15-C16-N17-H44 46°; C19-C20-N21-O22 -172°; O2 on C3 axial; C20 on C3 axial; C7 on C6 equatorial; C15 on C16 equatorial; N17 on C16 axial; C19 on C18 axial; O5 on C6 equatorial; Cl8 on C7 axial; Si10 on C9 equatorial; N17 on C16 axial; C18 on C16 equatorial", "energy_above_the_lowest_kcal_per_mol": 0.99}
{"conformer": "4", "shape": "C1-O2-C3-C4 51°; C7-C9-Si10-C11 -158°; C15-C16-N17-H44 57°; C19-C20-N21-O22 11°; O2 on C3 axial; C20 on C3 axial; C7 on C6 equatorial; C15 on C16 equatorial; N17 on C16 axial; C19 on C18 axial; O5 on C6 equatorial; Cl8 on C7 axial; Si10 on C9 equatorial; N17 on C16 axial; C18 on C16 equatorial", "energy_above_the_lowest_kcal_per_mol": 1.28}
{"conformer": "5", "shape": "C1-O2-C3-C4 -70°; C7-C9-Si10-C11 83°; C15-C16-N17-H44 42°; C19-C20-N21-O22 -161°", "energy_above_the_lowest_kcal_per_mol": 1.58}